Conformers of C#C[C@]1(S(N)(=O)=O)CC[C@H](CCc2ccc(CC)nc2)CN[C@@H]1F (computed, isolated molecules, atoms numbered as in the SMILES, hydrogens last, from a machine-learned potential, ±0.004 eV)

conformer	shape	ΔE (eV)
1	C2-C3-S4-N5 50°; C3-S4-N5-H26 -67°; C9-C10-C11-C12 165°; C10-C11-C12-C13 -60°; C11-C12-C13-C14 -68°	0.000
2	C2-C3-S4-N5 49°; C3-S4-N5-H26 61°; C9-C10-C11-C12 57°; C10-C11-C12-C13 179°; C11-C12-C13-C14 -91°	0.013
3	C2-C3-S4-N5 50°; C3-S4-N5-H26 60°; C9-C10-C11-C12 59°; C10-C11-C12-C13 62°; C11-C12-C13-C14 -104°	0.026
4	C2-C3-S4-N5 49°; C3-S4-N5-H26 105°; C9-C10-C11-C12 -70°; C10-C11-C12-C13 82°; C11-C12-C13-C14 63°	0.112
5	C2-C3-S4-N5 53°; C3-S4-N5-H26 134°; C9-C10-C11-C12 -56°; C10-C11-C12-C13 -177°; C11-C12-C13-C14 79°	0.150